**Bond dissociation enthalpies (computed, gas phase, 298.15 K, from a machine-learned potential, ±2 kJ/mol)**

C=Cc1ccc2c(S)c[nH]c2c1:

bond	radicals formed	bond dissociation enthalpy (kJ/mol)
S-H	C=Cc1ccc2c([S])c[nH]c2c1 + [H] (hydrogen atom)	312
N-H	C=Cc1ccc2c(c1)[N]C=C2S + [H] (hydrogen atom)	359
C-S	C=Cc1ccc2[c]c[nH]c2c1 + [SH] (sulfanyl radical)	398
C-H	C=[C]c1ccc2c(S)c[nH]c2c1 + [H] (hydrogen atom)	429
C-H	[CH]=Cc1ccc2c(S)c[nH]c2c1 + [H] (hydrogen atom)	463
C-H	C=Cc1[c]c2[nH]cc(S)c2cc1 + [H] (hydrogen atom)	474
C-H	C=Cc1[c]cc2c(S)c[nH]c2c1 + [H] (hydrogen atom)	474
C-H	C=Cc1c[c]c2c(S)c[nH]c2c1 + [H] (hydrogen atom)	475
C-C	[CH]=C (vinyl radical) + Sc1c[nH]c2c[c]ccc12	486
C-H	C=Cc1ccc2c(S)[c][nH]c2c1 + [H] (hydrogen atom)	493

C=Cc1ccc2c(SC)c[nH]c2c1:

bond	radicals formed	bond dissociation enthalpy (kJ/mol)
C-S	C=Cc1ccc2c([S])c[nH]c2c1 + [CH3] (methyl radical)	258
N-H	C=Cc1ccc2c(c1)[N]C=C2SC + [H] (hydrogen atom)	355
C-S	C=Cc1ccc2[c]c[nH]c2c1 + C[S]	394
C-H	[CH2]Sc1c[nH]c2cc(C=C)ccc12 + [H] (hydrogen atom)	395
C-H	C=[C]c1ccc2c(SC)c[nH]c2c1 + [H] (hydrogen atom)	431
C-H	[CH]=Cc1ccc2c(SC)c[nH]c2c1 + [H] (hydrogen atom)	465
C-H	C=Cc1[c]cc2c(SC)c[nH]c2c1 + [H] (hydrogen atom)	470
C-H	C=Cc1[c]c2[nH]cc(SC)c2cc1 + [H] (hydrogen atom)	475
C-H	C=Cc1c[c]c2c(SC)c[nH]c2c1 + [H] (hydrogen atom)	475
C-C	[CH]=C (vinyl radical) + CSc1c[nH]c2c[c]ccc12	487
C-H	C=Cc1ccc2c(SC)[c][nH]c2c1 + [H] (hydrogen atom)	488

CC(=O)Nc1c[nH]c2cc(Br)ccc12:

bond	radicals formed	bond dissociation enthalpy (kJ/mol)
C-N	C[C]=O (acetyl radical) + [NH]c1c[nH]c2cc(Br)ccc12	333
C-Br	CC(=O)Nc1c[nH]c2c[c]ccc12 + [Br] (bromine atom)	345
N-H	CC(=O)NC1=C[N]c2cc(Br)ccc21 + [H] (hydrogen atom)	361
N-H	CC(=O)[N]c1c[nH]c2cc(Br)ccc12 + [H] (hydrogen atom)	373
C-C	[CH3] (methyl radical) + O=[C]Nc1c[nH]c2cc(Br)ccc12	373
C-H	[CH2]C(=O)Nc1c[nH]c2cc(Br)ccc12 + [H] (hydrogen atom)	408
C-H	CC(=O)Nc1c[nH]c2cc(Br)c[c]c12 + [H] (hydrogen atom)	471
C-H	CC(=O)Nc1c[nH]c2cc(Br)[c]cc12 + [H] (hydrogen atom)	479
C-H	CC(=O)Nc1c[nH]c2[c]c(Br)ccc12 + [H] (hydrogen atom)	481
C-N	CC([NH])=O + Brc1ccc2[c]c[nH]c2c1	487
C-H	CC(=O)Nc1[c][nH]c2cc(Br)ccc12 + [H] (hydrogen atom)	488

CC(=O)Nc1c[nH]c2cc(C(C)(C)C)ccc12:

bond	radicals formed	bond dissociation enthalpy (kJ/mol)
C-C	C[C](C)c1ccc2c(NC(C)=O)c[nH]c2c1 + [CH3] (methyl radical)	317
C-N	C[C]=O (acetyl radical) + CC(C)(C)c1ccc2c([NH])c[nH]c2c1	331
N-H	CC(=O)NC1=C[N]c2cc(C(C)(C)C)ccc21 + [H] (hydrogen atom)	359
N-H	CC(=O)[N]c1c[nH]c2cc(C(C)(C)C)ccc12 + [H] (hydrogen atom)	370
C-C	[CH3] (methyl radical) + CC(C)(C)c1ccc2c(N[C]=O)c[nH]c2c1	372
C-H	[CH2]C(=O)Nc1c[nH]c2cc(C(C)(C)C)ccc12 + [H] (hydrogen atom)	407
C-C	CC(=O)Nc1c[nH]c2c[c]ccc12 + C[C](C)C (tert-butyl radical)	413
C-H	[CH2]C(C)(C)c1ccc2c(NC(C)=O)c[nH]c2c1 + [H] (hydrogen atom)	427
C-H	CC(=O)Nc1c[nH]c2cc(C(C)(C)C)[c]cc12 + [H] (hydrogen atom)	468
C-H	CC(=O)Nc1c[nH]c2cc(C(C)(C)C)c[c]c12 + [H] (hydrogen atom)	469
C-H	CC(=O)Nc1c[nH]c2[c]c(C(C)(C)C)ccc12 + [H] (hydrogen atom)	470
C-H	CC(=O)Nc1[c][nH]c2cc(C(C)(C)C)ccc12 + [H] (hydrogen atom)	487
C-N	CC([NH])=O + CC(C)(C)c1ccc2[c]c[nH]c2c1	487

CC(=O)Nc1c[nH]c2cc(C(F)(F)F)ccc12:

bond	radicals formed	bond dissociation enthalpy (kJ/mol)
C-N	C[C]=O (acetyl radical) + [NH]c1c[nH]c2cc(C(F)(F)F)ccc12	335
N-H	CC(=O)NC1=C[N]c2cc(C(F)(F)F)ccc21 + [H] (hydrogen atom)	366
C-C	[CH3] (methyl radical) + O=[C]Nc1c[nH]c2cc(C(F)(F)F)ccc12	374
N-H	CC(=O)[N]c1c[nH]c2cc(C(F)(F)F)ccc12 + [H] (hydrogen atom)	377
C-H	[CH2]C(=O)Nc1c[nH]c2cc(C(F)(F)F)ccc12 + [H] (hydrogen atom)	409
C-C	CC(=O)Nc1c[nH]c2c[c]ccc12 + F[C](F)F	468
C-H	CC(=O)Nc1c[nH]c2cc(C(F)(F)F)c[c]c12 + [H] (hydrogen atom)	473
C-H	CC(=O)Nc1c[nH]c2cc(C(F)(F)F)[c]cc12 + [H] (hydrogen atom)	480
C-H	CC(=O)Nc1c[nH]c2[c]c(C(F)(F)F)ccc12 + [H] (hydrogen atom)	482
C-N	CC([NH])=O + FC(F)(F)c1ccc2[c]c[nH]c2c1	487
C-H	CC(=O)Nc1[c][nH]c2cc(C(F)(F)F)ccc12 + [H] (hydrogen atom)	494
C-F	CC(=O)Nc1c[nH]c2cc([C](F)F)ccc12 + [F] (fluorine atom)	501

CC(=O)Nc1c[nH]c2cc(C3CC3)ccc12:

bond	radicals formed	bond dissociation enthalpy (kJ/mol)
C-N	C[C]=O (acetyl radical) + [NH]c1c[nH]c2cc(C3CC3)ccc12	330
N-H	CC(=O)NC1=C[N]c2cc(C3CC3)ccc21 + [H] (hydrogen atom)	357
N-H	CC(=O)[N]c1c[nH]c2cc(C3CC3)ccc12 + [H] (hydrogen atom)	369
C-C	[CH3] (methyl radical) + O=[C]Nc1c[nH]c2cc(C3CC3)ccc12	372
C-H	CC(=O)Nc1c[nH]c2cc([C]3CC3)ccc12 + [H] (hydrogen atom)	404
C-H	[CH2]C(=O)Nc1c[nH]c2cc(C3CC3)ccc12 + [H] (hydrogen atom)	407
C-H	CC(=O)Nc1c[nH]c2cc(C3[CH]C3)ccc12 + [H] (hydrogen atom)	452
C-H	CC(=O)Nc1c[nH]c2cc(C3CC3)c[c]c12 + [H] (hydrogen atom)	470
C-C	CC(=O)Nc1c[nH]c2c[c]ccc12 + [CH]1CC1	471
C-H	CC(=O)Nc1c[nH]c2cc(C3CC3)[c]cc12 + [H] (hydrogen atom)	471
C-H	CC(=O)Nc1c[nH]c2[c]c(C3CC3)ccc12 + [H] (hydrogen atom)	474
C-H	CC(=O)Nc1[c][nH]c2cc(C3CC3)ccc12 + [H] (hydrogen atom)	484
C-N	CC([NH])=O + [c]1c[nH]c2cc(C3CC3)ccc12	486

CC(=O)Nc1c[nH]c2cc(CO)ccc12:

bond	radicals formed	bond dissociation enthalpy (kJ/mol)
C-N	C[C]=O (acetyl radical) + [NH]c1c[nH]c2cc(CO)ccc12	333
C-O	[CH2]c1ccc2c(NC(C)=O)c[nH]c2c1 + [OH] (hydroxyl radical)	338
C-H	CC(=O)Nc1c[nH]c2cc([CH]O)ccc12 + [H] (hydrogen atom)	347
N-H	CC(=O)NC1=C[N]c2cc(CO)ccc21 + [H] (hydrogen atom)	361
N-H	CC(=O)[N]c1c[nH]c2cc(CO)ccc12 + [H] (hydrogen atom)	373
C-C	[CH3] (methyl radical) + O=[C]Nc1c[nH]c2cc(CO)ccc12	373
C-H	[CH2]C(=O)Nc1c[nH]c2cc(CO)ccc12 + [H] (hydrogen atom)	408
C-C	CC(=O)Nc1c[nH]c2c[c]ccc12 + [CH2]O	417
O-H	CC(=O)Nc1c[nH]c2cc(C[O])ccc12 + [H] (hydrogen atom)	438
C-H	CC(=O)Nc1c[nH]c2cc(CO)c[c]c12 + [H] (hydrogen atom)	470
C-H	CC(=O)Nc1c[nH]c2[c]c(CO)ccc12 + [H] (hydrogen atom)	476
C-H	CC(=O)Nc1c[nH]c2cc(CO)[c]cc12 + [H] (hydrogen atom)	476
C-N	CC([NH])=O + OCc1ccc2[c]c[nH]c2c1	487
C-H	CC(=O)Nc1[c][nH]c2cc(CO)ccc12 + [H] (hydrogen atom)	487

CC(=O)Nc1c[nH]c2cc(Cl)ccc12:

bond	radicals formed	bond dissociation enthalpy (kJ/mol)
C-N	C[C]=O (acetyl radical) + [NH]c1c[nH]c2cc(Cl)ccc12	333
N-H	CC(=O)NC1=C[N]c2cc(Cl)ccc21 + [H] (hydrogen atom)	361
N-H	CC(=O)[N]c1c[nH]c2cc(Cl)ccc12 + [H] (hydrogen atom)	373
C-C	[CH3] (methyl radical) + O=[C]Nc1c[nH]c2cc(Cl)ccc12	374
C-Cl	CC(=O)Nc1c[nH]c2c[c]ccc12 + [Cl] (chlorine atom)	407
C-H	[CH2]C(=O)Nc1c[nH]c2cc(Cl)ccc12 + [H] (hydrogen atom)	408
C-H	CC(=O)Nc1c[nH]c2cc(Cl)c[c]c12 + [H] (hydrogen atom)	471
C-H	CC(=O)Nc1c[nH]c2cc(Cl)[c]cc12 + [H] (hydrogen atom)	481
C-H	CC(=O)Nc1c[nH]c2[c]c(Cl)ccc12 + [H] (hydrogen atom)	483
C-N	CC([NH])=O + Clc1ccc2[c]c[nH]c2c1	487
C-H	CC(=O)Nc1[c][nH]c2cc(Cl)ccc12 + [H] (hydrogen atom)	497